Binding of pairs of molecules (calculated, gas phase, best geometry found, against the relaxed molecules far apart, from a machine-learned potential, ±0.4 kJ/mol)

{"pair": "NCC(=O)Cl with ethane, CC", "energy_gained_on_contact_kj_per_mol": 10.1, "closest_contact": "H···H 2.42 Å"}
{"pair": "C[C@@H](N)O with tetrahydrofuran, C1CCOC1", "energy_gained_on_contact_kj_per_mol": 32.2, "closest_contact": "H···O 1.87 Å"}
{"pair": "glycine, NCC(=O)O with water, O", "energy_gained_on_contact_kj_per_mol": 33.7, "closest_contact": "H···O 1.78 Å"}